Vibrations, computed (gas phase, harmonic)

**C=C/C=C(/SC)C(=O)CF, C7H9FOS**

Vibrational wavenumbers, cm⁻¹: 38, 73, 93, 123, 141, 155, 169, 203, 244, 291, 318, 355, 417, 472, 564, 619, 676, 725, 793, 930, 950, 959, 972, 979, 1000, 1023, 1030, 1085, 1166, 1218, 1268, 1322, 1335, 1360, 1412, 1454, 1469, 1475, 1491, 1604, 1666, 1760, 3047, 3056, 3110, 3137, 3148, 3151, 3153, 3214, 3248
Zero-point energy: 91.0 kcal/mol
Entropy at 298.15 K (vibrations below 60 cm^-1 counted as 60): 448.7 J/(mol K)
Rotational constants (GHz): 1.205, 0.857, 0.559

**C=C/C=C(\SC)C(=O)CF, C7H9FOS**

Vibrational wavenumbers, cm⁻¹: 44, 65, 87, 106, 131, 157, 172, 202, 242, 269, 363, 375, 439, 498, 561, 652, 675, 708, 742, 904, 938, 947, 974, 980, 1008, 1024, 1031, 1091, 1200, 1256, 1299, 1317, 1341, 1355, 1393, 1450, 1472, 1498, 1500, 1602, 1664, 1727, 3058, 3059, 3142, 3149, 3149, 3172, 3178, 3192, 3247
Zero-point energy: 91.2 kcal/mol
Entropy at 298.15 K (vibrations below 60 cm^-1 counted as 60): 450.1 J/(mol K)
Rotational constants (GHz): 1.133, 0.994, 0.589

**N#CCNC(=O)c1cccc(C(N)=O)c1, C10H9N3O2**

Vibrational wavenumbers, cm⁻¹: 23, 41, 54, 57, 102, 136, 172, 221, 262, 298, 327, 341, 356, 372, 415, 430, 463, 495, 539, 560, 603, 625, 674, 693, 740, 770, 788, 836, 872, 916, 946, 955, 1011, 1017, 1024, 1077, 1095, 1119, 1139, 1185, 1195, 1280, 1311, 1326, 1346, 1383, 1393, 1461, 1467, 1515, 1553, 1626, 1637, 1654, 1748, 1758, 2296, 3091, 3146, 3186, 3199, 3203, 3216, 3601, 3642, 3734
Zero-point energy: 114.0 kcal/mol
Entropy at 298.15 K (vibrations below 60 cm^-1 counted as 60): 496.4 J/(mol K)
Rotational constants (GHz): 1.168, 0.299, 0.256

**C#CC[C@@H]1C=C1F, C6H5F**

Vibrational wavenumbers, cm⁻¹: 52, 110, 209, 319, 348, 386, 491, 582, 644, 651, 683, 726, 872, 953, 966, 1018, 1063, 1082, 1235, 1310, 1321, 1417, 1475, 1868, 2175, 3042, 3079, 3094, 3319, 3466
Zero-point energy: 54.3 kcal/mol
Entropy at 298.15 K (vibrations below 60 cm^-1 counted as 60): 349.9 J/(mol K)
Rotational constants (GHz): 10.011, 1.260, 1.165

**COC(CCCO)(NC(C)=O)OC, C8H17NO4**

Vibrational wavenumbers, cm⁻¹: 43, 63, 69, 88, 97, 112, 123, 138, 164, 172, 204, 243, 271, 316, 325, 358, 369, 410, 436, 476, 483, 533, 557, 632, 663, 682, 794, 822, 891, 913, 971, 1016, 1023, 1060, 1062, 1089, 1102, 1116, 1127, 1158, 1186, 1188, 1200, 1221, 1226, 1240, 1283, 1304, 1317, 1356, 1397, 1402, 1403, 1429, 1469, 1475, 1480, 1486, 1496, 1498, 1501, 1510, 1517, 1518, 1526, 1546, 1740, 3004, 3033, 3035, 3039, 3054, 3078, 3090, 3097, 3105, 3106, 3127, 3134, 3150, 3156, 3161, 3649, 3756
Zero-point energy: 162.8 kcal/mol
Entropy at 298.15 K (vibrations below 60 cm^-1 counted as 60): 522.4 J/(mol K)
Rotational constants (GHz): 0.955, 0.692, 0.489